## Enthalpies of isomers, calculated (gas phase, 298.15 K)

### C15H14O (±0.03 eV)

isomer	relative enthalpy (eV)
O=C(Cc1ccccc1)Cc1ccccc1	0.000
Cc1ccc(/C=C\Oc2ccccc2)cc1	0.772
COc1ccc(/C=C/c2ccccc2)cc1	0.802
C(=C/Oc1ccccc1)/Cc1ccccc1	0.959
C#CC/C(=C\C=C)C(=O)Cc1ccccc1	2.826

### C6H10ClNO (±0.008 eV)

isomer	relative enthalpy (eV)
CC(=O)N/C=C(\C)CCl	0.000
CC(=O)N/C=C(/C)CCl	0.008

### C19H18Cl2N2Si (±0.015 eV)

isomer	relative enthalpy (eV)
C[Si](C)(C/N=C/c1cccc2ccccc12)c1ccc(Cl)nc1Cl	0.000
C[Si](C)(C/N=C\c1cccc2ccccc12)c1ccc(Cl)nc1Cl	0.087

### C8H11F4NO2 (±0.011 eV)

isomer	relative enthalpy (eV)
O/N=C/[C@]1(F)CCC[C@H](OC(F)(F)F)C1	0.000
O/N=C/[C@]1(F)CCC[C@@H](OC(F)(F)F)C1	0.020
O/N=C\[C@]1(F)CCC[C@H](OC(F)(F)F)C1	0.051
O/N=C\[C@]1(F)CCC[C@@H](OC(F)(F)F)C1	0.132

### C15H17N3O5S (±0.015 eV)

isomer	relative enthalpy (eV)
O=C(O[C@]1(CCO)CSc2nonc2[C@H]1CCO)c1ccccn1	0.000
O=C(O[C@]1(CCO)CSc2nonc2[C@@H]1CCO)c1ccccn1	0.068

### C8H15NO2 (±0.009 eV)

isomer	relative enthalpy (eV)
C=C[C@H](CN)O/C=C/COC	0.000
C=C[C@H](CN)O/C=C\COC	0.027

### C7H9NO2 (±0.009 eV)

isomer	relative enthalpy (eV)
C#C/C(O)=C/C(=O)CCN	0.000
C#C/C(O)=C\C(=O)CCN	0.411

### C7H8N2O2S (±0.01 eV)

isomer	relative enthalpy (eV)
O/N=C\[C@H]1CCc2ncoc2S1	0.000
O/N=C/[C@H]1CCc2ncoc2S1	0.004